**Bonds broken and formed (computed, gas phase, 298.15 K, bond dissociation enthalpies in kJ/mol, from a machine-learned potential, ±2 kJ/mol)**

C=CC(NC(C)=O)S(C)=O + N -> CC(=O)NN + C=CCS(C)=O; broken N-C in C=CC(NC(C)=O)S(C)=O 347.6, N-H in N 448.6; formed N-N in CC(=O)NN 321.1, C-H in C=CCS(C)=O 359.2; ΔH 796.2 - 680.3 = 115.9 kJ/mol